Calculated positions (Å) and forces (kcal/mol/Å, ±0.2), a distorted molecule. Atoms in the order of the SMILES, hydrogens last

CS(=O)(=O)/C=C\[C@H]1C[C@H]1S(C)(=O)=O

Energy above the relaxed shape: 6.8 kcal/mol

25
positions, forces
C -0.304 1.827 -2.448 1.6 -5.5 -49.1
S -1.818 1.056 -2.034 -8.5 0.3 -15.1
O -2.282 1.603 -0.807 -6.0 13.4 19.4
O -2.691 1.080 -3.175 8.8 -1.4 3.6
C -1.331 -0.576 -1.761 4.3 -23.8 -38.1
C -1.029 -1.180 -0.628 -6.2 18.5 27.6
C -1.158 -0.559 0.712 -15.1 23.2 9.5
C -0.721 -1.264 1.941 -2.6 -45.6 15.7
C 0.060 -0.102 1.540 21.1 3.1 -32.0
S 1.658 -0.342 0.800 -21.5 73.3 -14.9
C 2.727 -0.225 2.153 22.7 -10.2 12.2
O 1.925 0.786 -0.080 -5.0 -16.7 18.9
O 1.711 -1.632 0.244 3.4 -47.2 -11.3
H 0.419 1.739 -1.679 13.5 -5.9 19.0
H 0.076 1.405 -3.422 -9.3 6.1 25.3
H -0.544 2.860 -2.630 -3.8 10.7 0.3
H -1.220 -1.157 -2.685 -2.8 9.2 6.1
H -0.705 -2.188 -0.677 7.0 -16.9 0.2
H -1.989 0.168 0.829 17.7 -17.1 -5.5
H -0.267 -2.264 1.791 -4.9 18.5 1.8
H -1.280 -1.180 2.859 -5.7 0.1 -0.9
H -0.048 0.843 2.025 1.0 8.8 6.5
H 2.653 0.743 2.645 -1.3 -1.4 -3.5
H 3.742 -0.386 1.755 -8.3 3.9 3.2
H 2.493 -1.041 2.835 -0.1 2.4 1.2